## Computed reaction thermochemistry (gas phase, 298.15 K, ±0.03 eV)

{"reaction": "CCCN(C)C(=O)CC(F)(F)F + ClCl -> CN(CCCCl)C(=O)CC(F)(F)F + Cl", "delta_h_ev": -1.269, "gibbs_energy_of_reaction_ev": -1.227}
{"reaction": "CCCN(C)C(=O)CC(F)(F)F + O -> CCCNC + O=C(O)CC(F)(F)F", "delta_h_ev": 0.317, "gibbs_energy_of_reaction_ev": 0.222}
{"reaction": "CC(=O)NCc1ccc(C(F)(F)F)cc1 + ClCl -> CC(=O)NCc1ccc(C(F)(F)F)cc1Cl + Cl", "delta_h_ev": -1.288, "gibbs_energy_of_reaction_ev": -1.248}
{"reaction": "CC(=O)NCc1ccc(C(F)(F)F)cc1 + ClCl -> CC(=O)NCc1ccc(C(F)(F)F)c(Cl)c1 + Cl", "delta_h_ev": -1.134, "gibbs_energy_of_reaction_ev": -1.094}
{"reaction": "O=C(O)c1nc(F)cs1 + CO -> COC(=O)c1nc(F)cs1 + O", "delta_h_ev": -0.183, "gibbs_energy_of_reaction_ev": -0.144}
{"reaction": "O=C(O)c1nc(F)cs1 -> Fc1cscn1 + O=C=O", "delta_h_ev": -0.273, "gibbs_energy_of_reaction_ev": -0.740}
{"reaction": "N#Cc1cccc(OCC=O)c1 + CN -> CN=CCOc1cccc(C#N)c1 + O", "delta_h_ev": -0.303, "gibbs_energy_of_reaction_ev": -0.213}
{"reaction": "N#Cc1cccc(OCC=O)c1 + ClCl -> N#Cc1cccc(OCC=O)c1Cl + Cl", "delta_h_ev": -1.101, "gibbs_energy_of_reaction_ev": -1.069}
{"reaction": "C#Cc1ccc2nc(C(C)(C)C)[nH]c2c1 + C -> C#C + Cc1ccc2nc(C(C)(C)C)[nH]c2c1", "delta_h_ev": 0.382, "gibbs_energy_of_reaction_ev": 0.348}
{"reaction": "C#Cc1ccc2nc(C(C)(C)C)[nH]c2c1 + ClCl -> C#Cc1ccc2nc(C(C)(C)C)[nH]c2c1Cl + Cl", "delta_h_ev": -1.271, "gibbs_energy_of_reaction_ev": -1.242}
{"reaction": "CS(=O)(=O)CC#CCCc1ccccc1 + C -> CC#CCCc1ccccc1 + CS(C)(=O)=O", "delta_h_ev": 0.173, "gibbs_energy_of_reaction_ev": 0.001}
{"reaction": "CS(=O)(=O)CC#CCCc1ccccc1 + O[N+](=O)[O-] -> CS(=O)(=O)CC#CCCc1ccc([N+](=O)[O-])cc1 + O", "delta_h_ev": -1.276, "gibbs_energy_of_reaction_ev": -1.216}
{"reaction": "CSCC=CC(=O)C[N+](=O)[O-] + C#N -> CSCC=CC(O)(C#N)C[N+](=O)[O-]", "delta_h_ev": -0.406, "gibbs_energy_of_reaction_ev": 0.096}
{"reaction": "CSCC=CC(=O)C[N+](=O)[O-] + O -> CSCC(O)CC(=O)C[N+](=O)[O-]", "delta_h_ev": -0.440, "gibbs_energy_of_reaction_ev": 0.050}
{"reaction": "CSCC(=O)CP(=O)(O)O + ClCl -> O=C(CSCCl)CP(=O)(O)O + Cl", "delta_h_ev": -1.108, "gibbs_energy_of_reaction_ev": -1.063}
{"reaction": "CSCC(=O)CP(=O)(O)O + OO -> CS(=O)CC(=O)CP(=O)(O)O + O", "delta_h_ev": -2.400, "gibbs_energy_of_reaction_ev": -2.293}